# Enthalpies of isomers, computed (isolated molecules, 298.15 K, ±0.4 kcal/mol)

## C11H19F3N2O4

{"isomer": "CO[C@]1([C@H](O)C(F)(F)F)N[C@H]2CCOC[C@H]2C[C@@H]1NO", "relative_enthalpy_kcal_per_mol": 9.1}
{"isomer": "CO[C@]1([C@H](O)C(F)(F)F)N[C@H]2CCOC[C@H]2C[C@H]1NO", "relative_enthalpy_kcal_per_mol": 8.5}
{"isomer": "CO[C@]1([C@H](O)C(F)(F)F)N[C@H]2CCOC[C@@H]2C[C@@H]1NO", "relative_enthalpy_kcal_per_mol": 1.6}
{"isomer": "CO[C@]1([C@H](O)C(F)(F)F)N[C@H]2CCOC[C@@H]2C[C@H]1NO", "relative_enthalpy_kcal_per_mol": 0.0}

## C11H17NO

{"isomer": "COCCc1cccc(N(C)C)c1", "relative_enthalpy_kcal_per_mol": 6.6}
{"isomer": "CN(C)CCc1cccc(CO)c1", "relative_enthalpy_kcal_per_mol": 0.0}